Geometry and vibrations of C(=C/[C@@H]1C[C@@H]1[C@H]1CO1)/c1ccco1, C11H12O2, calculated (isolated molecules, Å, at the energy minimum):

Frequencies (harmonic, cm-1): 26, 56, 83, 117, 150, 217, 235, 245, 308, 328, 462, 505, 595, 608, 621, 700, 712, 720, 748, 790, 818, 840, 850, 872, 879, 900, 908, 949, 965, 977, 1023, 1037, 1065, 1072, 1096, 1111, 1122, 1139, 1162, 1169, 1175, 1184, 1216, 1229, 1254, 1281, 1292, 1353, 1402, 1409, 1456, 1463, 1500, 1531, 1536, 1614, 1678, 3112, 3117, 3141, 3144, 3152, 3179, 3199, 3215, 3237, 3260, 3275, 3292
Zero-point energy: 128.8 kcal/mol
Entropy at 298.15 K (vibrations below 60 cm^-1 counted as 60): 443.5 J/(mol K)
Rotational constants (GHz): 1.657, 0.455, 0.445

25
C(=C/[C@@H]1C[C@@H]1[C@H]1CO1)/c1ccco1 C11H12O2
O -0.8695 -2.6753 -0.8898
C 0.4540 -2.2271 -1.2182
H -1.2627 1.2923 -0.1565
O 1.8026 1.1931 2.5430
H -1.6545 -1.3358 1.3188
C -1.2749 -0.3315 -1.6143
H -0.9333 -2.0511 -2.9001
H 0.9331 1.4665 -0.5955
C 1.3640 1.5550 0.3850
C -0.7189 -1.6826 -1.9012
C 2.6737 2.1287 2.0891
C 0.0141 -0.1774 1.7836
H 1.0682 -2.9654 -1.7167
C -2.6391 -0.2032 -1.0012
H 0.9312 -1.6353 -0.4475
H -3.3105 0.5552 -1.3727
H -1.0184 0.4019 -2.3691
C 0.9946 0.8457 1.4946
H 3.0022 3.0836 0.1654
C -1.0370 -0.5028 1.0136
C -1.4322 0.2241 -0.2105
H 0.1832 -0.7235 2.7022
H 3.3780 2.5037 2.8080
H -3.1027 -1.1282 -0.6878
C 2.4547 2.3895 0.7776